Calculated bond strengths (gas phase, 298.15 K, from a machine-learned potential, ±2 kJ/mol)

Nc1ccc(C(=O)O)cc1

| bond | radicals formed | bond dissociation enthalpy (kJ/mol) |
| --- | --- | --- |
| N-H | [NH]c1ccc(C(=O)O)cc1 + [H] | 388 |
| C-N | [NH2] + O=C(O)c1cc[c]cc1 | 443 |
| O-H | Nc1ccc(C([O])=O)cc1 + [H] | 456 |
| C-O | Nc1ccc([C]=O)cc1 + [OH] | 457 |
| C-C | Nc1cc[c]cc1 + O=[C]O | 459 |
| C-H | Nc1[c]cc(C(=O)O)cc1 + [H] | 475 |
| C-H | Nc1c[c]c(C(=O)O)cc1 + [H] | 476 |

CCc1cncc(CO)c1

| bond | radicals formed | bond dissociation enthalpy (kJ/mol) |
| --- | --- | --- |
| C-C | [CH3] + [CH2]c1cncc(CO)c1 | 326 |
| C-O | [CH2]c1cncc(CC)c1 + [OH] | 341 |
| C-H | CCc1cncc([CH]O)c1 + [H] | 348 |
| C-H | C[CH]c1cncc(CO)c1 + [H] | 366 |
| C-C | CCc1c[c]cnc1 + [CH2]O | 416 |
| C-H | [CH2]Cc1cncc(CO)c1 + [H] | 426 |
| C-C | [CH2]C + OCc1c[c]cnc1 | 430 |
| O-H | CCc1cncc(C[O])c1 + [H] | 441 |
| C-H | CCc1[c]ncc(CO)c1 + [H] | 447 |
| C-H | CCc1cn[c]c(CO)c1 + [H] | 448 |
| C-H | CCc1[c]c(CO)cnc1 + [H] | 470 |